## Calculated conformers of COC(=O)[C@H]1CC[C@](N)(C(C)(F)F)C1 (isolated molecules, atoms numbered as in the SMILES, hydrogens last, machine-learned potential, ±0.4 kJ/mol)

conformer	shape	ΔE (kJ/mol)
1	C1-O2-C3-O4 0°; O2-C3-C5-C6 120°; C7-C8-N9-H23 74°; C7-C8-C10-C11 -175°; hydrogen bond N9-H···O4 2.24 Å	0.00
2	C1-O2-C3-O4 2°; O2-C3-C5-C6 46°; C7-C8-N9-H23 -76°; C7-C8-C10-C11 -176°	3.57
3	C1-O2-C3-O4 1°; O2-C3-C5-C6 47°; C7-C8-N9-H23 172°; C7-C8-C10-C11 62°	6.77
4	C1-O2-C3-O4 -3°; O2-C3-C5-C6 -156°; C7-C8-N9-H23 -64°; C7-C8-C10-C11 -60°	6.85
5	C1-O2-C3-O4 -1°; O2-C3-C5-C6 -155°; C7-C8-N9-H23 -68°; C7-C8-C10-C11 -178°	7.05